## Isomers (calculated, gas phase, 298.15 K)

### C11H20OS (±0.2 kcal/mol)

| isomer | relative enthalpy (kcal/mol) |
| --- | --- |
| CO[C@@H]1CC[C@H](SC)[C@H](C2CC2)C1 | 0.5 |
| CO[C@@H]1CC[C@H](SC)[C@@H](C2CC2)C1 | 0.4 |
| CO[C@@H]1CC[C@@H](SC)[C@H](C2CC2)C1 | 0.4 |
| CO[C@@H]1CC[C@@H](SC)[C@@H](C2CC2)C1 | 0.0 |

### C11H18O (±0.2 kcal/mol)

| isomer | relative enthalpy (kcal/mol) |
| --- | --- |
| CC(C)(C)[C@@H]1C=CCC[C@@H]1C=O | 1.5 |
| CC(C)(C)[C@@H]1C=CCC[C@H]1C=O | 0.0 |

### C7H9F3O (±0.2 kcal/mol)

| isomer | relative enthalpy (kcal/mol) |
| --- | --- |
| C=C(CF)CO/C=C\C(F)F | 1.6 |
| C=C(CF)CO/C=C/C(F)F | 0.0 |

### C7H11NO2 (±0.5 kcal/mol)

| isomer | relative enthalpy (kcal/mol) |
| --- | --- |
| CC(C)CC#CC[N+](=O)[O-] | 87.1 |
| CC(C)C1=C[C@@H]([N+](=O)[O-])C1 | 77.6 |
| C=C[C@@H](OC(C)=N)[C@@H]1CO1 | 37.5 |
| C#CCC(=O)NCCCO | 19.2 |
| CC(C)(C)c1cc(O)on1 | 16.3 |
| N[C@@H]1C[C@@H]1/C=C/CC(=O)O | 9.4 |
| C=C/C=C/C(=O)OCCN | 9.0 |
| C=C(C)C(O)(O)CCC#N | 0.0 |

### C7H9NS2 (±0.2 kcal/mol)

| isomer | relative enthalpy (kcal/mol) |
| --- | --- |
| C=C[C@@H](S)S/C=C\CC#N | 0.0 |
| C=C[C@@H](S)S/C=C/CC#N | 0.0 |

### C15H21N3O3S2 (±0.3 kcal/mol)

| isomer | relative enthalpy (kcal/mol) |
| --- | --- |
| O=S(=O)(N[C@@H]1OCS[C@H]2NC[C@@H]3CCCC[C@@]312)c1ccncc1 | 28.3 |
| O=S(=O)(N[C@@H]1OCS[C@@H]2NC[C@@H]3CCCC[C@]312)c1ccncc1 | 3.5 |
| O=S(=O)(N[C@@H]1OCS[C@H]2NC[C@@H]3CCCC[C@]312)c1ccncc1 | 0.8 |
| O=S(=O)(N[C@@H]1OCS[C@@H]2NC[C@H]3CCCC[C@@]312)c1ccncc1 | 0.0 |

### C14H20N2O (±0.3 kcal/mol)

| isomer | relative enthalpy (kcal/mol) |
| --- | --- |
| CC(=O)N[C@@H]1CCC[C@H](Cc2ccccc2)N1 | 0.4 |
| CC(=O)N[C@@H]1CCC[C@@H](Cc2ccccc2)N1 | 0.0 |

### C16H31N3O2 (±0.3 kcal/mol)

| isomer | relative enthalpy (kcal/mol) |
| --- | --- |
| CC[C@@]1(C(C)C)CC[C@@H]2[C@@H]3[C@@H](N)[C@H](NO)N[C@H]3O[C@H]2CC1 | 20.8 |
| CC[C@@]1(C(C)C)CC[C@@H]2[C@@H]3[C@H](N)[C@H](NO)N[C@H]3O[C@@H]2CC1 | 18.1 |
| CC[C@@]1(C(C)C)CC[C@H]2[C@@H]3[C@@H](N)[C@@H](NO)N[C@@H]3O[C@@H]2CC1 | 0.2 |
| CC[C@@]1(C(C)C)CC[C@@H]2[C@H]3[C@H](N)[C@@H](NO)N[C@H]3O[C@H]2CC1 | 0.0 |